Computed bond dissociation enthalpies (isolated molecules, 298.15 K, ±2 kJ/mol)

**CSc1c[nH]c2cc(O)ccc12**

bond: radicals formed; bond dissociation enthalpy (kJ/mol)
- C-H: CSc1[c][nH]c2cc(O)ccc12 + hydrogen atom, [H]; 502.6
- C-H: CSc1c[nH]c2[c]c(O)ccc12 + hydrogen atom, [H]; 479.9
- C-H: CSc1c[nH]c2cc(O)c[c]c12 + hydrogen atom, [H]; 476.2
- C-H: CSc1c[nH]c2cc(O)[c]cc12 + hydrogen atom, [H]; 475.0
- C-O: CSc1c[nH]c2c[c]ccc12 + hydroxyl radical, [OH]; 464.4
- C-H: [CH2]Sc1c[nH]c2cc(O)ccc12 + hydrogen atom, [H]; 394.5
- C-S: C[S] + Oc1ccc2[c]c[nH]c2c1; 393.9
- N-H: CSC1=C[N]c2cc(O)ccc21 + hydrogen atom, [H]; 353.4
- O-H: CSc1c[nH]c2cc([O])ccc12 + hydrogen atom, [H]; 347.8
- C-S: methyl radical, [CH3] + Oc1ccc2c([S])c[nH]c2c1; 255.9

**CSc1c[nH]c2cc([N+](=O)[O-])ccc12**

- C-H: CSc1[c][nH]c2cc([N+](=O)[O-])ccc12 + hydrogen atom, [H]; 503.2
- C-H: CSc1c[nH]c2[c]c([N+](=O)[O-])ccc12 + hydrogen atom, [H]; 486.4
- C-H: CSc1c[nH]c2cc([N+](=O)[O-])[c]cc12 + hydrogen atom, [H]; 483.9
- C-H: CSc1c[nH]c2cc([N+](=O)[O-])c[c]c12 + hydrogen atom, [H]; 478.9
- C-H: [CH2]Sc1c[nH]c2cc([N+](=O)[O-])ccc12 + hydrogen atom, [H]; 396.2
- C-S: C[S] + O=[N+]([O-])c1ccc2[c]c[nH]c2c1; 393.9
- N-H: CSC1=C[N]c2cc([N+](=O)[O-])ccc21 + hydrogen atom, [H]; 362.2
- C-N: CSc1c[nH]c2c[c]ccc12 + O=[N+][O-]; 314.3
- C-S: methyl radical, [CH3] + O=[N+]([O-])c1ccc2c([S])c[nH]c2c1; 263.5